# Electron affinities of radicals (calculated, isolated molecules, 298.15 K, from a machine-learned potential, ±3 kJ/mol)

| radical | anion | electron affinity (kJ/mol) |
| --- | --- | --- |
| COC(=O)c1cccc(C(=O)OC[N]C(C)=O)c1 | COC(=O)c1cccc(C(=O)OC[N-]C(C)=O)c1 | 310.5 |
| [CH2]C(=O)NCOC(=O)c1cccc(C(=O)OC)c1 | [CH2-]C(=O)NCOC(=O)c1cccc(C(=O)OC)c1 | 185.1 |